# Bond dissociation enthalpies, calculated (isolated molecules, 298.15 K, from a machine-learned potential, ±0.6 kcal/mol)

## CC(=O)Oc1cccc(CCO)c1

{"bond": "C-H", "radicals_formed": "CC(=O)Oc1[c]ccc(CCO)c1 + [H]", "bond_dissociation_enthalpy_kcal_per_mol": 115.0}
{"bond": "C-H", "radicals_formed": "CC(=O)Oc1cc[c]c(CCO)c1 + [H]", "bond_dissociation_enthalpy_kcal_per_mol": 113.3}
{"bond": "C-H", "radicals_formed": "CC(=O)Oc1c[c]cc(CCO)c1 + [H]", "bond_dissociation_enthalpy_kcal_per_mol": 112.9}
{"bond": "C-H", "radicals_formed": "CC(=O)Oc1[c]c(CCO)ccc1 + [H]", "bond_dissociation_enthalpy_kcal_per_mol": 112.6}
{"bond": "O-H", "radicals_formed": "CC(=O)Oc1cccc(CC[O])c1 + [H]", "bond_dissociation_enthalpy_kcal_per_mol": 106.6}
{"bond": "C-C", "radicals_formed": "CC(=O)Oc1c[c]ccc1 + [CH2]CO", "bond_dissociation_enthalpy_kcal_per_mol": 105.3}
{"bond": "C-O", "radicals_formed": "CC([O])=O + OCCc1c[c]ccc1", "bond_dissociation_enthalpy_kcal_per_mol": 100.8}
{"bond": "C-H", "radicals_formed": "[CH2]C(=O)Oc1cccc(CCO)c1 + [H]", "bond_dissociation_enthalpy_kcal_per_mol": 98.5}
{"bond": "C-O", "radicals_formed": "[CH2]Cc1cccc(OC(C)=O)c1 + [OH]", "bond_dissociation_enthalpy_kcal_per_mol": 96.4}
{"bond": "C-H", "radicals_formed": "CC(=O)Oc1cccc(C[CH]O)c1 + [H]", "bond_dissociation_enthalpy_kcal_per_mol": 96.0}
{"bond": "C-C", "radicals_formed": "[CH3] + O=[C]Oc1cccc(CCO)c1", "bond_dissociation_enthalpy_kcal_per_mol": 94.2}
{"bond": "C-H", "radicals_formed": "CC(=O)Oc1cccc([CH]CO)c1 + [H]", "bond_dissociation_enthalpy_kcal_per_mol": 90.9}
{"bond": "C-O", "radicals_formed": "C[C]=O + [O]c1cccc(CCO)c1", "bond_dissociation_enthalpy_kcal_per_mol": 77.4}
{"bond": "C-C", "radicals_formed": "[CH2]c1cccc(OC(C)=O)c1 + [CH2]O", "bond_dissociation_enthalpy_kcal_per_mol": 76.6}

## CC(=O)Oc1cccc(CCc2ccccc2)c1

{"bond": "C-H", "radicals_formed": "CC(=O)Oc1[c]ccc(CCc2ccccc2)c1 + [H]", "bond_dissociation_enthalpy_kcal_per_mol": 114.8}
{"bond": "C-H", "radicals_formed": "CC(=O)Oc1[c]c(CCc2ccccc2)ccc1 + [H]", "bond_dissociation_enthalpy_kcal_per_mol": 113.9}
{"bond": "C-H", "radicals_formed": "CC(=O)Oc1cc[c]c(CCc2ccccc2)c1 + [H]", "bond_dissociation_enthalpy_kcal_per_mol": 113.2}
{"bond": "C-H", "radicals_formed": "CC(=O)Oc1c[c]cc(CCc2ccccc2)c1 + [H]", "bond_dissociation_enthalpy_kcal_per_mol": 112.8}
{"bond": "C-H", "radicals_formed": "CC(=O)Oc1cccc(CCc2cc[c]cc2)c1 + [H]", "bond_dissociation_enthalpy_kcal_per_mol": 112.6}
{"bond": "C-H", "radicals_formed": "CC(=O)Oc1cccc(CCc2c[c]ccc2)c1 + [H]", "bond_dissociation_enthalpy_kcal_per_mol": 112.3}
{"bond": "C-H", "radicals_formed": "CC(=O)Oc1cccc(CCc2[c]cccc2)c1 + [H]", "bond_dissociation_enthalpy_kcal_per_mol": 112.3}
{"bond": "C-C", "radicals_formed": "CC(=O)Oc1c[c]ccc1 + [CH2]Cc1ccccc1", "bond_dissociation_enthalpy_kcal_per_mol": 105.6}
{"bond": "C-C", "radicals_formed": "[CH2]Cc1cccc(OC(C)=O)c1 + [c]1ccccc1", "bond_dissociation_enthalpy_kcal_per_mol": 105.0}
{"bond": "C-O", "radicals_formed": "CC([O])=O + [c]1cccc(CCc2ccccc2)c1", "bond_dissociation_enthalpy_kcal_per_mol": 101.0}
{"bond": "C-H", "radicals_formed": "[CH2]C(=O)Oc1cccc(CCc2ccccc2)c1 + [H]", "bond_dissociation_enthalpy_kcal_per_mol": 98.7}
{"bond": "C-C", "radicals_formed": "[CH3] + O=[C]Oc1cccc(CCc2ccccc2)c1", "bond_dissociation_enthalpy_kcal_per_mol": 93.6}
{"bond": "C-H", "radicals_formed": "CC(=O)Oc1cccc([CH]Cc2ccccc2)c1 + [H]", "bond_dissociation_enthalpy_kcal_per_mol": 90.2}
{"bond": "C-H", "radicals_formed": "CC(=O)Oc1cccc(C[CH]c2ccccc2)c1 + [H]", "bond_dissociation_enthalpy_kcal_per_mol": 90.0}
{"bond": "C-O", "radicals_formed": "C[C]=O + [O]c1cccc(CCc2ccccc2)c1", "bond_dissociation_enthalpy_kcal_per_mol": 76.8}
{"bond": "C-C", "radicals_formed": "[CH2]c1cccc(OC(C)=O)c1 + [CH2]c1ccccc1", "bond_dissociation_enthalpy_kcal_per_mol": 67.5}

## CC(=O)Oc1cccc(CN)c1

{"bond": "C-H", "radicals_formed": "CC(=O)Oc1[c]ccc(CN)c1 + [H]", "bond_dissociation_enthalpy_kcal_per_mol": 114.1}
{"bond": "C-H", "radicals_formed": "CC(=O)Oc1[c]c(CN)ccc1 + [H]", "bond_dissociation_enthalpy_kcal_per_mol": 113.2}
{"bond": "C-H", "radicals_formed": "CC(=O)Oc1cc[c]c(CN)c1 + [H]", "bond_dissociation_enthalpy_kcal_per_mol": 113.2}
{"bond": "C-H", "radicals_formed": "CC(=O)Oc1c[c]cc(CN)c1 + [H]", "bond_dissociation_enthalpy_kcal_per_mol": 112.8}
{"bond": "N-H", "radicals_formed": "CC(=O)Oc1cccc(C[NH])c1 + [H]", "bond_dissociation_enthalpy_kcal_per_mol": 100.6}
{"bond": "C-O", "radicals_formed": "CC([O])=O + NCc1c[c]ccc1", "bond_dissociation_enthalpy_kcal_per_mol": 100.1}
{"bond": "C-H", "radicals_formed": "[CH2]C(=O)Oc1cccc(CN)c1 + [H]", "bond_dissociation_enthalpy_kcal_per_mol": 98.5}
{"bond": "C-C", "radicals_formed": "CC(=O)Oc1c[c]ccc1 + [CH2]N", "bond_dissociation_enthalpy_kcal_per_mol": 95.7}
{"bond": "C-C", "radicals_formed": "[CH3] + NCc1cccc(O[C]=O)c1", "bond_dissociation_enthalpy_kcal_per_mol": 92.8}
{"bond": "C-H", "radicals_formed": "CC(=O)Oc1cccc([CH]N)c1 + [H]", "bond_dissociation_enthalpy_kcal_per_mol": 80.3}
{"bond": "C-O", "radicals_formed": "C[C]=O + NCc1cccc([O])c1", "bond_dissociation_enthalpy_kcal_per_mol": 75.7}
{"bond": "C-N", "radicals_formed": "[CH2]c1cccc(OC(C)=O)c1 + [NH2]", "bond_dissociation_enthalpy_kcal_per_mol": 73.4}